Vibrations (computed, isolated molecules, harmonic)

CC(=N)Cl, C2H4ClN

Vibrational wavenumbers, cm⁻¹: 180, 344, 443, 479, 617, 888, 984, 1070, 1078, 1254, 1413, 1482, 1484, 1730, 3060, 3135, 3169, 3510
Zero-point energy: 1.632 eV
Entropy at 298.15 K (vibrations below 60 cm^-1 counted as 60): 292.8 J/(mol K)
Rotational constants (GHz): 9.802, 4.999, 3.380

CC(=N)N(C)C, C4H10N2

Vibrational wavenumbers, cm⁻¹: 107, 160, 165, 212, 239, 334, 428, 472, 575, 578, 759, 836, 968, 1040, 1064, 1085, 1128, 1130, 1175, 1276, 1321, 1403, 1443, 1456, 1480, 1486, 1491, 1504, 1508, 1515, 1542, 1670, 2988, 3011, 3047, 3098, 3100, 3117, 3145, 3152, 3165, 3516
Zero-point energy: 3.899 eV
Entropy at 298.15 K (vibrations below 60 cm^-1 counted as 60): 347.3 J/(mol K)
Rotational constants (GHz): 4.845, 3.488, 2.134

CC(=N)Oc1ccccc1, C8H9NO

Vibrational wavenumbers, cm⁻¹: 24, 73, 105, 144, 279, 330, 410, 419, 512, 523, 546, 624, 649, 706, 762, 831, 846, 892, 902, 940, 985, 1006, 1019, 1033, 1044, 1080, 1091, 1113, 1173, 1181, 1250, 1316, 1330, 1345, 1421, 1486, 1488, 1489, 1529, 1642, 1645, 1735, 3061, 3130, 3180, 3188, 3195, 3204, 3209, 3215, 3481
Zero-point energy: 4.202 eV
Entropy at 298.15 K (vibrations below 60 cm^-1 counted as 60): 393.4 J/(mol K)
Rotational constants (GHz): 3.552, 0.812, 0.766

CC(=N)c1ccco1, C6H7NO

Vibrational wavenumbers, cm⁻¹: 82, 160, 176, 199, 376, 498, 515, 606, 626, 674, 760, 829, 887, 899, 930, 933, 983, 1036, 1082, 1087, 1111, 1191, 1249, 1261, 1378, 1411, 1451, 1487, 1491, 1526, 1609, 1679, 3045, 3112, 3161, 3261, 3271, 3292, 3454
Zero-point energy: 3.272 eV
Entropy at 298.15 K (vibrations below 60 cm^-1 counted as 60): 350.9 J/(mol K)
Rotational constants (GHz): 4.847, 1.637, 1.233

CC(=O)C(=N)CC1CC1, C7H11NO

Vibrational wavenumbers, cm⁻¹: 49, 59, 98, 122, 145, 247, 316, 350, 373, 390, 543, 582, 608, 776, 784, 812, 851, 862, 929, 944, 974, 1025, 1049, 1054, 1063, 1082, 1145, 1158, 1205, 1221, 1227, 1268, 1312, 1391, 1417, 1450, 1459, 1469, 1473, 1476, 1520, 1682, 1755, 3040, 3061, 3080, 3135, 3142, 3149, 3154, 3172, 3230, 3244, 3438
Zero-point energy: 4.622 eV
Entropy at 298.15 K (vibrations below 60 cm^-1 counted as 60): 409.0 J/(mol K)
Rotational constants (GHz): 3.936, 0.861, 0.746